# Electron affinities of radicals (calculated, gas phase, 298.15 K, ±2 kJ/mol)

| radical | anion | electron affinity (kJ/mol) |
| --- | --- | --- |
| [C]#CC1NC(=O)NC1=O | [C-]#CC1NC(=O)NC1=O | 360 |
| C#C[C]1NC(=O)NC1=O | C#C[c-]1[nH]c(=O)[nH]c1=O | 203 |
| C#CC1[N]C(=O)NC1=O | C#CC1[N-]C(=O)NC1=O | 337 |
| C#CC1NC(=O)[N]C1=O | C#CC1NC(=O)[N-]C1=O | 408 |
| C=C[C]1NC(=O)NC1=O | C=C[c-]1[nH]c(=O)[nH]c1=O | 187 |
| C=CC1[N]C(=O)NC1=O | C=CC1[N-]C(=O)NC1=O | 323 |
| C=CC1NC(=O)[N]C1=O | C=CC1NC(=O)[N-]C1=O | 394 |
| CO[C]1NC(=O)NC1=O | CO[c-]1[nH]c(=O)[nH]c1=O | 146 |
| COC1[N]C(=O)NC1=O | COC1[N-]C(=O)NC1=O | 339 |
| CS[C]1NC(=O)NC1=O | CS[c-]1[nH]c(=O)[nH]c1=O | 193 |
| CSC1[N]C(=O)NC1=O | CSC1[N-]C(=O)NC1=O | 335 |
| CSC1NC(=O)[N]C1=O | CSC1NC(=O)[N-]C1=O | 408 |